Bond lengths and angles of N/C=C/C=C\C=C/CN (computed, isolated molecules, atoms numbered as in the SMILES, hydrogens last)

bond: length (Å)
N1-C2: 1.385
C2=C3: 1.346
C3-C4: 1.444
C4=C5: 1.353
C5-C6: 1.450
C6=C7: 1.346
C7-C8: 1.499
C8-N9: 1.468

angle: value (degrees)
N1-C2-C3: 125.6
C2-C3-C4: 121.6
C3-C4-C5: 127.2
C4-C5-C6: 125.1
C5-C6-C7: 126.2
C6-C7-C8: 126.9
C7-C8-N9: 114.1